# Vibrations (computed, isolated molecules, harmonic)

## CN(C)/C=C(\O)COC(F)(F)F, C6H10F3NO2

Harmonic vibrations (cm^-1): 14, 41, 66, 79, 117, 159, 188, 217, 249, 266, 345, 390, 413, 416, 440, 483, 585, 605, 625, 637, 706, 712, 807, 899, 921, 941, 1047, 1060, 1079, 1113, 1123, 1183, 1194, 1210, 1232, 1267, 1278, 1307, 1322, 1350, 1380, 1442, 1471, 1472, 1492, 1504, 1507, 1517, 1519, 1758, 2972, 2975, 3058, 3084, 3085, 3108, 3134, 3136, 3159, 3625
Zero-point energy: 106.5 kcal/mol
Entropy at 298.15 K (vibrations below 60 cm^-1 counted as 60): 471.4 J/(mol K)
Rotational constants (GHz): 1.859, 0.388, 0.365

## NC(=O)NN[C@H]1CC[C@H](OC(=O)c2cccnn2)CC[C@H]1S, C13H19N5O3S

Harmonic vibrations (cm^-1): 26, 38, 50, 58, 66, 88, 104, 115, 140, 156, 164, 185, 222, 230, 243, 279, 289, 305, 327, 347, 372, 376, 399, 413, 423, 439, 451, 469, 500, 517, 549, 590, 636, 662, 681, 712, 717, 724, 745, 768, 783, 793, 810, 853, 854, 870, 877, 899, 926, 949, 965, 977, 998, 1021, 1028, 1036, 1052, 1065, 1069, 1095, 1102, 1108, 1132, 1155, 1168, 1181, 1186, 1208, 1217, 1222, 1224, 1255, 1279, 1290, 1330, 1345, 1357, 1359, 1376, 1378, 1384, 1396, 1405, 1411, 1422, 1442, 1477, 1488, 1489, 1493, 1500, 1524, 1548, 1604, 1627, 1653, 1767, 1775, 2699, 3039, 3045, 3046, 3050, 3066, 3077, 3083, 3090, 3091, 3101, 3113, 3194, 3212, 3227, 3463, 3534, 3613, 3655
Zero-point energy: 209.0 kcal/mol
Entropy at 298.15 K (vibrations below 60 cm^-1 counted as 60): 619.6 J/(mol K)
Rotational constants (GHz): 0.437, 0.198, 0.154

## NC(=O)NN[C@H]1CC[C@@H](OC(=O)c2cccnn2)CC[C@@H]1S, C13H19N5O3S

Harmonic vibrations (cm^-1): 18, 24, 24, 36, 54, 62, 80, 88, 119, 151, 168, 195, 207, 233, 257, 259, 277, 300, 339, 346, 362, 370, 386, 402, 428, 429, 458, 468, 479, 495, 497, 538, 577, 603, 634, 715, 722, 740, 756, 769, 778, 786, 827, 841, 855, 869, 880, 914, 935, 958, 978, 982, 1009, 1018, 1021, 1034, 1044, 1063, 1068, 1097, 1100, 1108, 1128, 1156, 1166, 1171, 1176, 1184, 1213, 1218, 1229, 1258, 1270, 1298, 1323, 1340, 1349, 1352, 1364, 1366, 1378, 1392, 1402, 1414, 1418, 1424, 1476, 1486, 1492, 1494, 1506, 1514, 1587, 1601, 1624, 1637, 1764, 1774, 2697, 3011, 3037, 3041, 3048, 3050, 3065, 3070, 3084, 3089, 3094, 3107, 3195, 3212, 3227, 3528, 3592, 3613, 3712
Zero-point energy: 208.2 kcal/mol
Entropy at 298.15 K (vibrations below 60 cm^-1 counted as 60): 636.1 J/(mol K)
Rotational constants (GHz): 0.682, 0.091, 0.087